## Computed reaction enthalpies from bond strengths (gas phase, 298.15 K, bond dissociation enthalpies in kJ/mol, from a machine-learned potential, ±2 kJ/mol)

Fc1cc(C2CC2)on1 + C → CF + c1cc(C2CC2)on1
Broken: F-C in Fc1cc(C2CC2)on1 529.4, C-H in C 438.0
Formed: F-C in CF 461.5, C-H in c1cc(C2CC2)on1 483.5
ΔH = 967.4 - 945.0 = 22.4 kJ/mol

C=CC=C=CCC(=C)C + [H][H] → C=CC=C=CCC=C + C
Broken: C-C in C=CC=C=CCC(=C)C 417.8, H-H in [H][H] 435.4
Formed: C-H in C=CC=C=CCC=C 451.5, C-H in C 438.0
ΔH = 853.2 - 889.5 = -36.3 kJ/mol

O=C(O)C1CN1CF + C → COC(=O)C1CN1CF + [H][H]
Broken: O-H in O=C(O)C1CN1CF 460.9, C-H in C 438.0
Formed: O-C in COC(=O)C1CN1CF 368.8, H-H in [H][H] 435.4
ΔH = 898.9 - 804.2 = 94.7 kJ/mol

C#CCCCC=O + Br → C#CCBr + CCC=O
Broken: C-C in C#CCCCC=O 331.0, Br-H in Br 364.7
Formed: C-Br in C#CCBr 236.6, C-H in CCC=O 425.4
ΔH = 695.7 - 662.0 = 33.7 kJ/mol

COC(=O)CC#CCF + Cl → COC(=O)CC#CCCl + F
Broken: C-F in COC(=O)CC#CCF 410.2, Cl-H in Cl 431.1
Formed: C-Cl in COC(=O)CC#CCCl 293.5, F-H in F 570.3
ΔH = 841.3 - 863.8 = -22.5 kJ/mol

NN1CCN(Br)CC1 + [H][H] → BrN1CCNCC1 + N
Broken: N-N in NN1CCN(Br)CC1 269.7, H-H in [H][H] 435.4
Formed: N-H in BrN1CCNCC1 394.2, N-H in N 448.6
ΔH = 705.1 - 842.8 = -137.7 kJ/mol